**Electron affinities of radicals, computed (gas phase, 298.15 K, machine-learned potential, ±0.5 kcal/mol)**

radical,anion,electron affinity (kcal/mol)
CN(C)c1cccc(C(=O)[CH]F)c1,CN(C)c1cccc(C(=O)[CH-]F)c1,45.7
[O]C(=O)C(S)C(=O)O,O=C([O-])C(S)C(=O)O,109.0
O=C(O)[C](S)C(=O)O,O=C(O)[C-](S)C(=O)O,72.7
O=C(O)C([S])C(=O)O,O=C(O)C([S-])C(=O)O,81.4
[CH2]C(=O)Oc1ccc(OC)cn1,[CH2-]C(=O)Oc1ccc(OC)cn1,51.0
COc1ccc([CH]C(=O)ON=CCO)cc1,COc1ccc([CH-]C(=O)ON=CCO)cc1,48.0
COc1ccc(CC(=O)ON=CC[O])cc1,COc1ccc(CC(=O)ON=CC[O-])cc1,66.1
C[C]1CC(CN)OC1=O,C[C-]1CC(CN)OC1=O,37.4
CC1CC(C[NH])OC1=O,CC1CC(C[NH-])OC1=O,31.2
[CH2]C(=O)CCCCCN,[CH2-]C(=O)CCCCCN,48.4
CC(=O)[CH]CCCCN,CC(=O)[CH-]CCCCN,44.6
CC(=O)CCCCC[NH],CC(=O)CCCCC[NH-],20.0